**Conformers of C[C@@H](c1c(NN)nnnc1S(N)(=O)=O)[C@H]1CC[C@@H](Cl)S1 (calculated, gas phase, atoms numbered as in the SMILES, hydrogens last, from a machine-learned potential, ±0.004 eV)**

conformer: shape | relative energy (eV)
1: C1-C2-C3-C4 -112°; C3-C4-N5-N6 -172°; C4-N5-N6-H26 -83°; N9-C10-S11-N12 15°; C10-S11-N12-H28 -54° | 0.000
2: C1-C2-C3-C4 73°; C3-C4-N5-N6 169°; C4-N5-N6-H26 -39°; N9-C10-S11-N12 -2°; C10-S11-N12-H28 -63° | 0.055
3: C1-C2-C3-C4 48°; C3-C4-N5-N6 172°; C4-N5-N6-H26 -34°; N9-C10-S11-N12 6°; C10-S11-N12-H28 66° | 0.084
4: C1-C2-C3-C4 59°; C3-C4-N5-N6 -172°; C4-N5-N6-H26 32°; N9-C10-S11-N12 52°; C10-S11-N12-H28 -56° | 0.097
5: C1-C2-C3-C4 73°; C3-C4-N5-N6 -171°; C4-N5-N6-H26 33°; N9-C10-S11-N12 87°; C10-S11-N12-H28 66° | 0.113